Computed tautomeric equilibria (isolated molecules, 298.15 K, from a machine-learned potential, ±0.5 kcal/mol)

tautomer A: tautomer B; ΔH (A to B) (kcal/mol); ΔG (A to B) (kcal/mol); B at equilibrium (%)
- NC(=O)CN=C(O)C(N)c1ccc(F)cc1: NC(=O)CNC(=O)C(N)c1ccc(F)cc1; -12.3; -11.8; >99
- N=C(O)CNC(O)=C(N)c1ccc(F)cc1: NC(=O)CNC(=O)C(N)c1ccc(F)cc1; -34.4; -34.1; >99
- NC(O)=CNC(=O)C(N)c1ccc(F)cc1: NC(=O)CNC(=O)C(N)c1ccc(F)cc1; -19.0; -19.6; >99
- NC(O)=CN=C(O)C(N)c1ccc(F)cc1: NC(=O)CNC(=O)C(N)c1ccc(F)cc1; -29.9; -30.0; >99
- COc1cc[nH]c(=S)n1: COc1ccnc(S)n1; -3.6; -3.7; >99
- COc1ccnc(=S)[nH]1: COc1ccnc(S)n1; -12.0; -12.1; >99
- BrCSc1cnn[nH]1: BrCSc1c[nH]nn1; -3.2; -3.2; >99
- BrCSc1cn[nH]n1: BrCSc1c[nH]nn1; 2.4; 2.4; 2
- N#CCC(O)=CC=CCN: N#CCC(=O)C=CCCN; -4.7; -5.9; >99
- N#CCC(=O)CC=CCN: N#CCC(=O)C=CCCN; -2.5; -2.9; >99
- N#CC=C(O)C=CCCN: N#CCC(=O)C=CCCN; -2.1; -2.2; 98
- N#CC=C(O)CC=CCN: N#CCC(=O)C=CCCN; -1.5; -3.1; >99